Vibrations (calculated, isolated molecules, harmonic)

CCO[C@]1(B(O)O)[C@@H](F)[C@@H]1C(=O)OCNN, C7H14BFN2O5

Frequencies (harmonic, cm-1): 20, 31, 44, 61, 72, 91, 112, 134, 144, 150, 175, 211, 240, 242, 260, 289, 302, 332, 380, 407, 408, 437, 482, 512, 574, 592, 632, 655, 705, 726, 754, 817, 828, 846, 872, 913, 928, 976, 995, 1016, 1032, 1042, 1057, 1073, 1107, 1134, 1153, 1185, 1189, 1208, 1214, 1235, 1261, 1313, 1330, 1339, 1362, 1404, 1412, 1417, 1436, 1468, 1480, 1488, 1493, 1508, 1522, 1532, 1706, 1764, 3003, 3049, 3051, 3098, 3131, 3139, 3168, 3197, 3211, 3486, 3562, 3575, 3836, 3858
Zero-point energy: 149.5 kcal/mol
Entropy at 298.15 K (vibrations below 60 cm^-1 counted as 60): 568.9 J/(mol K)
Rotational constants (GHz): 0.767, 0.308, 0.263

O=C(c1ccccc1)N1CC[C@H](C(F)F)[C@H](CCO)[C@@H]1NO, C15H20F2N2O3

Frequencies (harmonic, cm-1): 23, 42, 49, 60, 67, 84, 101, 108, 132, 146, 174, 195, 197, 215, 227, 257, 275, 285, 318, 324, 345, 370, 375, 401, 410, 432, 492, 505, 523, 570, 584, 623, 636, 680, 706, 714, 732, 738, 786, 804, 808, 819, 856, 867, 901, 930, 940, 948, 993, 994, 1010, 1011, 1018, 1028, 1046, 1050, 1053, 1088, 1096, 1099, 1111, 1114, 1151, 1159, 1169, 1174, 1197, 1201, 1225, 1240, 1246, 1284, 1293, 1313, 1321, 1329, 1348, 1352, 1354, 1364, 1370, 1383, 1392, 1402, 1413, 1424, 1426, 1429, 1438, 1461, 1481, 1498, 1506, 1519, 1522, 1525, 1534, 1627, 1652, 1685, 3023, 3029, 3043, 3056, 3058, 3062, 3064, 3095, 3111, 3113, 3128, 3158, 3177, 3186, 3194, 3203, 3210, 3475, 3828, 3831
Zero-point energy: 218.6 kcal/mol
Entropy at 298.15 K (vibrations below 60 cm^-1 counted as 60): 622.5 J/(mol K)
Rotational constants (GHz): 0.503, 0.162, 0.141

C#C[C@H](O)n1nnc(C(N)=O)n1, C5H5N5O2

Frequencies (harmonic, cm-1): 33, 58, 78, 114, 162, 204, 220, 274, 290, 368, 382, 460, 483, 516, 583, 593, 676, 682, 690, 697, 727, 813, 827, 968, 1043, 1086, 1107, 1127, 1202, 1250, 1304, 1312, 1373, 1386, 1432, 1441, 1547, 1627, 1790, 2189, 3131, 3459, 3601, 3745, 3804
Zero-point energy: 72.7 kcal/mol
Entropy at 298.15 K (vibrations below 60 cm^-1 counted as 60): 441.0 J/(mol K)
Rotational constants (GHz): 2.005, 0.544, 0.500

c1ccc(/N=N/c2cccc3ccsc23)nc1, C13H9N3S

Frequencies (harmonic, cm-1): 14, 54, 59, 74, 172, 190, 203, 230, 237, 310, 394, 416, 467, 498, 502, 514, 543, 575, 600, 619, 630, 682, 708, 741, 749, 751, 796, 803, 821, 850, 904, 909, 926, 933, 987, 993, 1005, 1016, 1022, 1064, 1066, 1105, 1117, 1132, 1162, 1185, 1229, 1248, 1263, 1293, 1328, 1348, 1382, 1427, 1458, 1488, 1501, 1532, 1545, 1607, 1623, 1628, 1640, 3178, 3185, 3194, 3201, 3213, 3218, 3219, 3228, 3246
Zero-point energy: 120.3 kcal/mol
Entropy at 298.15 K (vibrations below 60 cm^-1 counted as 60): 483.7 J/(mol K)
Rotational constants (GHz): 1.057, 0.222, 0.184

C=C[C@H](OC/C=C/C(F)(F)F)C1CCC1, C11H15F3O

Frequencies (harmonic, cm-1): 16, 30, 52, 65, 75, 97, 109, 128, 155, 202, 223, 232, 291, 344, 386, 404, 416, 452, 458, 556, 568, 587, 646, 698, 733, 788, 809, 818, 881, 912, 932, 937, 950, 963, 975, 989, 999, 1022, 1047, 1049, 1078, 1114, 1159, 1164, 1174, 1180, 1206, 1206, 1242, 1257, 1261, 1270, 1272, 1289, 1296, 1304, 1315, 1325, 1339, 1355, 1401, 1436, 1464, 1482, 1490, 1508, 1518, 1690, 1746, 2970, 2977, 3014, 3053, 3056, 3063, 3070, 3119, 3126, 3137, 3140, 3152, 3185, 3222, 3234
Zero-point energy: 153.0 kcal/mol
Entropy at 298.15 K (vibrations below 60 cm^-1 counted as 60): 533.6 J/(mol K)
Rotational constants (GHz): 1.015, 0.232, 0.201